Conformers, calculated (isolated molecules, atoms numbered as in the SMILES, hydrogens last, machine-learned potential, ±0.1 kcal/mol)

CC(=O)/C(O)=C\C(=O)CC=O:

{"conformer": "1", "shape": "C1-C2-C4-O5 170°; C2-C4-O5-H15 3°; C4-C6-C7-O8 -36°; C6-C7-C9-C10 -84°; C7-C9-C10-O11 -2°; hydrogen bond O5-H···O3 1.87 Å", "relative_energy_kcal_per_mol": 0.00}
{"conformer": "2", "shape": "C1-C2-C4-O5 -172°; C2-C4-O5-H15 -2°; C4-C6-C7-O8 19°; C6-C7-C9-C10 -115°; C7-C9-C10-O11 133°; hydrogen bond O5-H···O3 1.85 Å", "relative_energy_kcal_per_mol": 0.63}
{"conformer": "3", "shape": "C1-C2-C4-O5 173°; C2-C4-O5-H15 2°; C4-C6-C7-O8 -22°; C6-C7-C9-C10 179°; C7-C9-C10-O11 127°; hydrogen bond O5-H···O3 1.85 Å", "relative_energy_kcal_per_mol": 0.69}
{"conformer": "4", "shape": "C1-C2-C4-O5 173°; C2-C4-O5-H15 2°; C4-C6-C7-O8 -18°; C6-C7-C9-C10 -123°; C7-C9-C10-O11 134°; hydrogen bond O5-H···O3 1.85 Å", "relative_energy_kcal_per_mol": 0.81}
{"conformer": "5", "shape": "C1-C2-C4-O5 -173°; C2-C4-O5-H15 -2°; C4-C6-C7-O8 23°; C6-C7-C9-C10 -71°; C7-C9-C10-O11 5°; hydrogen bond O5-H···O3 1.86 Å", "relative_energy_kcal_per_mol": 1.18}

CC(=O)/C(O)=C/C(=O)CCC(=O)O:

{"conformer": "1", "shape": "C1-C2-C4-O5 1°; C2-C4-O5-H17 -180°; C4-C6-C7-O8 0°; C6-C7-C9-C10 171°; C7-C9-C10-C11 -67°; hydrogen bond O5-H···O8 1.68 Å", "relative_energy_kcal_per_mol": 0.00}
{"conformer": "2", "shape": "C1-C2-C4-O5 0°; C2-C4-O5-H17 -180°; C4-C6-C7-O8 0°; C6-C7-C9-C10 -179°; C7-C9-C10-C11 180°; hydrogen bond O5-H···O8 1.68 Å", "relative_energy_kcal_per_mol": 0.86}
{"conformer": "3", "shape": "C1-C2-C4-O5 -1°; C2-C4-O5-H17 180°; C4-C6-C7-O8 0°; C6-C7-C9-C10 -179°; C7-C9-C10-C11 179°; hydrogen bond O5-H···O8 1.68 Å", "relative_energy_kcal_per_mol": 2.13}

CC(=O)/C(O)=C\C(=O)CCC(=O)O:

{"conformer": "1", "shape": "C1-C2-C4-O5 171°; C2-C4-O5-H17 3°; C4-C6-C7-O8 -36°; C6-C7-C9-C10 -166°; C7-C9-C10-C11 65°; hydrogen bond O5-H···O3 1.87 Å", "relative_energy_kcal_per_mol": 0.00}
{"conformer": "2", "shape": "C1-C2-C4-O5 -174°; C2-C4-O5-H17 -2°; C4-C6-C7-O8 18°; C6-C7-C9-C10 -173°; C7-C9-C10-C11 68°; hydrogen bond O5-H···O3 1.85 Å", "relative_energy_kcal_per_mol": 1.31}
{"conformer": "3", "shape": "C1-C2-C4-O5 -173°; C2-C4-O5-H17 -2°; C4-C6-C7-O8 20°; C6-C7-C9-C10 180°; C7-C9-C10-C11 179°; hydrogen bond O5-H···O3 1.85 Å", "relative_energy_kcal_per_mol": 2.08}
{"conformer": "4", "shape": "C1-C2-C4-O5 -172°; C2-C4-O5-H17 -2°; C4-C6-C7-O8 28°; C6-C7-C9-C10 176°; C7-C9-C10-C11 -60°; hydrogen bond O5-H···O3 1.87 Å", "relative_energy_kcal_per_mol": 2.37}

CC(=O)/C(O)=C/C(=O)CCN:

{"conformer": "1", "shape": "C1-C2-C4-O5 -1°; C2-C4-O5-H15 -180°; C4-C6-C7-O8 0°; C6-C7-C9-C10 175°; C7-C9-C10-N11 -66°; hydrogen bond O5-H···O8 1.68 Å", "relative_energy_kcal_per_mol": 0.00}
{"conformer": "2", "shape": "C1-C2-C4-O5 -1°; C2-C4-O5-H15 180°; C4-C6-C7-O8 -1°; C6-C7-C9-C10 177°; C7-C9-C10-N11 -66°; hydrogen bond O5-H···O8 1.68 Å", "relative_energy_kcal_per_mol": 0.73}
{"conformer": "3", "shape": "C1-C2-C4-O5 0°; C2-C4-O5-H15 -180°; C4-C6-C7-O8 0°; C6-C7-C9-C10 177°; C7-C9-C10-N11 177°; hydrogen bond O5-H···O8 1.67 Å", "relative_energy_kcal_per_mol": 1.48}
{"conformer": "4", "shape": "C1-C2-C4-O5 0°; C2-C4-O5-H15 180°; C4-C6-C7-O8 -1°; C6-C7-C9-C10 -57°; C7-C9-C10-N11 -54°; hydrogen bond O5-H···O8 1.67 Å", "relative_energy_kcal_per_mol": 1.66}
{"conformer": "5", "shape": "C1-C2-C4-O5 1°; C2-C4-O5-H15 180°; C4-C6-C7-O8 0°; C6-C7-C9-C10 -173°; C7-C9-C10-N11 -180°; hydrogen bond O5-H···O8 1.67 Å", "relative_energy_kcal_per_mol": 2.04}

CC(=O)/C(O)=C\C(=O)CCN:

{"conformer": "1", "shape": "C1-C2-C4-O5 173°; C2-C4-O5-H15 2°; C4-C6-C7-O8 -40°; C6-C7-C9-C10 -62°; C7-C9-C10-N11 -55°; hydrogen bond O5-H···O3 1.88 Å", "relative_energy_kcal_per_mol": 0.00}
{"conformer": "2", "shape": "C1-C2-C4-O5 -173°; C2-C4-O5-H15 -2°; C4-C6-C7-O8 40°; C6-C7-C9-C10 124°; C7-C9-C10-N11 -60°; hydrogen bond O5-H···O3 1.87 Å", "relative_energy_kcal_per_mol": 0.57}
{"conformer": "3", "shape": "C1-C2-C4-O5 -173°; C2-C4-O5-H15 -2°; C4-C6-C7-O8 23°; C6-C7-C9-C10 178°; C7-C9-C10-N11 177°; hydrogen bond O5-H···O3 1.86 Å", "relative_energy_kcal_per_mol": 1.51}
{"conformer": "4", "shape": "C1-C2-C4-O5 -173°; C2-C4-O5-H15 -2°; C4-C6-C7-O8 28°; C6-C7-C9-C10 -114°; C7-C9-C10-N11 63°; hydrogen bond O5-H···O3 1.86 Å", "relative_energy_kcal_per_mol": 1.79}
{"conformer": "5", "shape": "C1-C2-C4-O5 -174°; C2-C4-O5-H15 -2°; C4-C6-C7-O8 21°; C6-C7-C9-C10 -180°; C7-C9-C10-N11 179°; hydrogen bond O5-H···O3 1.85 Å", "relative_energy_kcal_per_mol": 2.05}

CC(=O)/C(O)=C\C(=O)Cc1ccco1:

{"conformer": "1", "shape": "C1-C2-C4-O5 171°; C2-C4-O5-H18 3°; C4-C6-C7-O8 -36°; C6-C7-C9-C10 -54°; C7-C9-C10-C11 120°; hydrogen bond O5-H···O3 1.88 Å", "relative_energy_kcal_per_mol": 0.00}
{"conformer": "2", "shape": "C1-C2-C4-O5 -171°; C2-C4-O5-H18 -2°; C4-C6-C7-O8 34°; C6-C7-C9-C10 53°; C7-C9-C10-C11 -120°; hydrogen bond O5-H···O3 1.87 Å", "relative_energy_kcal_per_mol": 0.01}
{"conformer": "3", "shape": "C1-C2-C4-O5 170°; C2-C4-O5-H18 3°; C4-C6-C7-O8 -24°; C6-C7-C9-C10 -59°; C7-C9-C10-C11 -87°; hydrogen bond O5-H···O3 1.87 Å", "relative_energy_kcal_per_mol": 0.41}
{"conformer": "4", "shape": "C1-C2-C4-O5 174°; C2-C4-O5-H18 2°; C4-C6-C7-O8 -20°; C6-C7-C9-C10 64°; C7-C9-C10-C11 85°; hydrogen bond O5-H···O3 1.85 Å", "relative_energy_kcal_per_mol": 0.73}
{"conformer": "5", "shape": "C1-C2-C4-O5 171°; C2-C4-O5-H18 3°; C4-C6-C7-O8 -21°; C6-C7-C9-C10 56°; C7-C9-C10-C11 78°; hydrogen bond O5-H···O3 1.86 Å", "relative_energy_kcal_per_mol": 0.79}